**Calculated geometry of CC(=O)O[C@@](N)(C#N)Cc1ccccc1, C11H12N2O2 (gas phase, Å, at the energy minimum)**

27
C11H12N2O2
H -2.0306 -0.0770 -0.9810
H 1.5486 2.9408 -1.7931
O -0.9611 0.1878 1.2715
C 2.3766 1.0903 -2.5005
N 0.1106 -1.9429 0.7915
N -3.2461 -2.3052 1.2994
C 0.0608 -0.0941 -1.4676
C 0.2604 1.2833 -1.3627
C -1.1708 -0.7392 -0.8947
C 1.4092 1.8722 -1.8767
C -0.8406 0.1656 2.6190
H -0.4889 1.8912 -0.8746
H -1.6700 2.1067 2.8801
C -1.0130 -1.1025 0.5890
C 2.1856 -0.2815 -2.6137
O -0.7880 -0.8486 3.2646
H 0.2308 -2.1636 1.7695
H 0.8805 -1.9362 -2.1981
H 3.2691 1.5487 -2.9018
H 2.9280 -0.8941 -3.1053
C 1.0323 -0.8688 -2.1023
H -0.6945 1.5123 4.2481
H 0.9469 -1.5181 0.4151
C -0.7769 1.5570 3.1684
H -1.3971 -1.6636 -1.4232
H 0.0828 2.0734 2.7459
C -2.2446 -1.7939 1.0329

Rotational constants (GHz): 1.058, 0.401, 0.337